Reaction energies, computed (isolated molecules, 298.15 K, ±0.03 eV)

reaction	ΔH (eV)	Gibbs energy of reaction (eV)
C=Cc1cc(S)ccn1 + BrBr = Sc1ccnc(C(Br)CBr)c1	-1.158	-0.660
C=Cc1ccnc(F)c1 + ClCl = C=Cc1cc(F)nc(Cl)c1 + Cl	-1.294	-1.271
C=Cc1ccnc(S)c1 + Cl = CC(Cl)c1ccnc(S)c1	-0.597	-0.124
CC(C)c1ccncc1 + O[N+](=O)[O-] = CC(C)c1ccncc1[N+](=O)[O-] + O	-1.134	-1.062
CCc1cc(C)ccn1 + O[N+](=O)[O-] = CCc1cc(C)c([N+](=O)[O-])cn1 + O	-1.199	-1.108
CCc1cc(F)ccn1 + ClCl = Fc1ccnc(CCCl)c1 + Cl	-1.256	-1.223
CCc1cc(N)ccn1 + ClCl = Nc1ccnc(CCCl)c1 + Cl	-1.283	-1.250